Computed positions (Å), a relaxed molecule. Atoms in the order of the SMILES, hydrogens last

# C/C(O)=C\CO

14
C/C(O)=C\CO
C -0.231 -1.629 0.550
C 0.282 -0.739 -0.529
O 0.604 -1.485 -1.629
C 0.442 0.590 -0.495
C 0.092 1.482 0.646
O -0.995 2.353 0.334
H -0.571 -1.070 1.415
H 0.555 -2.318 0.861
H -1.056 -2.226 0.165
H 0.946 -0.900 -2.310
H 0.824 1.083 -1.384
H -0.128 0.904 1.544
H 0.923 2.145 0.882
H -1.688 1.812 -0.050